Enthalpies of isomers (computed, isolated molecules, 298.15 K)

**C9H14S (±1.9 kJ/mol)**

| isomer | enthalpy above the lowest of these (kJ/mol) |
| --- | --- |
| Cc1cscc1C(C)(C)C | 0 |
| C#C[C@H]1CC[C@H](SC)CC1 | 150 |
| CC#C[C@@H]1CC[C@@H](SC)C1 | 157 |
| CC#CC(=S)CC(C)(C)C | 182 |

**C9H18OSi (±0.9 kJ/mol)**

| isomer | enthalpy above the lowest of these (kJ/mol) |
| --- | --- |
| C[Si](C)(C)CO/C=C/C1CC1 | 0 |
| C[Si](C)(C)CO/C=C\C1CC1 | 1 |